Conformers, computed (gas phase, atoms numbered as in the SMILES, hydrogens last, from a machine-learned potential, ±0.1 kcal/mol):

O=C(CCCl)O/N=C/OC(F)(F)F

conformer: shape, relative energy (kcal/mol)
1: O1-C2-C3-C4 0°; C2-C3-C4-Cl5 -180°; O1-C2-O6-N7 -180°; C2-O6-N7-C8 180°; N7-C8-O9-C10 0°, 0.00
2: O1-C2-C3-C4 -1°; C2-C3-C4-Cl5 -180°; O1-C2-O6-N7 0°; C2-O6-N7-C8 -179°; N7-C8-O9-C10 0°, 0.16
3: O1-C2-C3-C4 -39°; C2-C3-C4-Cl5 -69°; O1-C2-O6-N7 -3°; C2-O6-N7-C8 171°; N7-C8-O9-C10 1°, 0.28
4: O1-C2-C3-C4 0°; C2-C3-C4-Cl5 -180°; O1-C2-O6-N7 -180°; C2-O6-N7-C8 -180°; N7-C8-O9-C10 -180°, 0.29
5: O1-C2-C3-C4 -5°; C2-C3-C4-Cl5 -180°; O1-C2-O6-N7 -2°; C2-O6-N7-C8 174°; N7-C8-O9-C10 180°, 0.40

O=C(CCCl)O/N=C\OC(F)(F)F

1: O1-C2-C3-C4 0°; C2-C3-C4-Cl5 -180°; O1-C2-O6-N7 0°; C2-O6-N7-C8 180°; N7-C8-O9-C10 180°, 0.00
2: O1-C2-C3-C4 36°; C2-C3-C4-Cl5 70°; O1-C2-O6-N7 3°; C2-O6-N7-C8 -175°; N7-C8-O9-C10 -179°, 0.18
3: O1-C2-C3-C4 35°; C2-C3-C4-Cl5 70°; O1-C2-O6-N7 4°; C2-O6-N7-C8 -171°; N7-C8-O9-C10 177°, 0.20
4: O1-C2-C3-C4 -137°; C2-C3-C4-Cl5 61°; O1-C2-O6-N7 0°; C2-O6-N7-C8 174°; N7-C8-O9-C10 -180°, 0.82